Computed proton affinities of CN(C)c1cn[nH]n1 (isolated molecules, 298.15 K, machine-learned potential, ±0.5 kcal/mol):

ion formed: atom | proton affinity (kcal/mol)
C[NH+](C)c1cn[nH]n1: N | 215.6
CN(C)c1cn[nH][nH+]1: N | 212.5
CN(C)c1c[nH+][nH]n1: N | 207.5